Reaction enthalpies from bond strengths, computed (gas phase, 298.15 K, bond dissociation enthalpies in kJ/mol, machine-learned potential, ±2 kJ/mol)

NC=CC=COc1ccccc1 + OO → NO + OC=CC=COc1ccccc1
Broken: N-C in NC=CC=COc1ccccc1 434.9, O-O in OO 209.5
Formed: N-O in NO 265.9, C-O in OC=CC=COc1ccccc1 459.0
ΔH = 644.4 - 724.9 = -80.5 kJ/mol